Calculated positions (Å), relaxed molecules. Atoms in no particular order

17
C4H8F2O2S
H 0.617 -2.523 -1.726
H -0.585 -2.179 0.550
H 1.737 1.786 0.531
S -1.245 -1.056 -1.446
O 0.189 -0.311 0.718
C 0.399 -1.494 -2.009
H 0.389 -1.398 -3.091
H -0.860 0.996 1.941
C -0.228 1.005 1.048
C 1.018 1.791 1.348
H -0.755 1.471 0.217
O -1.433 0.382 -1.771
H 1.113 -0.804 -1.567
F 0.663 3.074 1.611
C -0.860 -1.146 0.338
H -1.791 -0.898 0.853
F 1.633 1.305 2.453

SMILES: C[S@](=O)COCC(F)F

---

22
C7H13NO
H -0.329 -1.698 -0.696
H 3.110 0.866 -0.835
H -1.420 1.023 -1.563
H -3.122 0.693 0.197
H 0.011 -0.827 1.690
H 0.806 0.719 1.943
H -1.082 1.909 0.870
C -0.202 -0.678 -1.063
H -2.222 -0.520 -1.794
C 0.128 0.178 1.279
H 0.945 1.052 -0.507
C 0.754 0.048 -0.111
H -1.661 0.935 2.209
C 2.057 -0.719 -0.022
C -2.171 0.161 0.256
C -1.552 0.027 -1.130
H 4.042 -0.542 -0.450
C -1.224 0.879 1.211
O 2.118 -1.843 0.440
N 3.154 -0.080 -0.513
H 0.245 -0.745 -2.057
H -2.386 -0.837 0.649

SMILES: NC(=O)C1CCCCC1

---

23
C7H11F3OSi
H 2.101 -2.748 1.838
C -2.445 0.694 -1.593
H 0.300 -1.090 0.146
F -2.571 0.061 -0.415
H 0.914 0.726 2.548
H -1.250 -0.080 3.344
C 0.452 1.299 -0.742
C -0.836 -0.426 2.408
F -3.548 0.428 -2.299
H 0.879 2.254 -1.052
C -1.224 0.262 -2.343
H 0.837 0.164 -2.568
C 1.013 -0.486 0.723
C 0.021 0.532 -1.957
H -0.377 1.499 -0.062
Si 2.532 -1.546 1.098
H -1.419 -1.139 1.838
O 1.494 0.605 -0.073
F -2.453 2.007 -1.324
C 0.349 0.000 1.973
H -1.426 -0.300 -3.243
H 3.178 -1.944 -0.166
H 3.477 -0.771 1.924

SMILES: C=C[C@H]([SiH3])OC/C=C\C(F)(F)F

---

26
C8H12F3NO2
H -1.715 1.666 -1.392
F 1.407 -2.298 0.623
H 0.485 2.716 -1.599
C -0.827 1.103 -1.099
H 1.560 2.032 1.701
O -1.611 0.980 1.095
H 2.047 0.791 -1.055
H 2.947 0.916 1.196
C -0.794 -1.818 -0.964
C 0.290 2.090 -0.727
H -1.159 -0.330 2.637
O 0.588 -1.594 -1.330
F 2.695 -1.970 -1.074
C 2.047 1.450 0.927
H -0.517 0.492 -1.942
C 1.486 -2.366 -0.705
C -1.214 0.228 0.060
H -1.348 -1.580 -1.870
H -0.057 2.739 0.076
H -2.834 -0.380 2.074
C 1.547 1.394 -0.306
H -2.255 1.039 2.995
F 1.357 -3.660 -1.029
N -1.211 -1.040 0.165
C -1.989 0.272 2.277
H -0.923 -2.872 -0.735

SMILES: C=CCC/C(=N\COC(F)(F)F)OC

---

27
C8H15NO3
H 0.912 0.855 -0.902
H -2.455 1.013 -1.614
H -1.388 -0.234 -0.977
O 0.205 -1.087 1.410
H -1.762 3.450 0.950
C 1.604 -1.793 -1.120
C 2.240 -3.154 -1.093
H 2.041 -3.601 -0.118
O -1.721 0.487 2.187
H 3.322 -3.081 -1.205
H -3.172 2.372 0.958
H -2.928 0.120 -0.158
C -0.806 1.057 1.283
H -2.635 3.132 -0.554
H 2.710 -1.148 0.588
H -1.462 -0.440 2.279
C 0.263 0.024 0.924
H 1.818 -3.782 -1.871
H 1.904 1.271 0.473
C 2.296 -0.708 -0.320
H -0.304 1.894 1.782
C 1.369 0.446 -0.003
N -1.399 1.584 0.083
C -2.083 0.558 -0.699
O 0.593 -1.566 -1.748
C -2.297 2.690 0.382
H 3.144 -0.364 -0.918

SMILES: CC(=O)CCC(=O)[C@H](O)N(C)C

---

29
C12H13F2NS
H 3.783 -0.730 0.639
C -0.812 -1.087 -1.986
C -0.497 -0.941 -0.638
H 2.755 4.057 1.927
S -0.385 1.244 0.922
H 3.179 0.376 -0.714
C 0.509 0.090 -0.196
H -0.912 -1.680 1.337
H -1.952 -2.141 -3.464
F 1.725 4.842 3.439
H -3.679 -3.687 -2.795
H -2.522 -3.377 0.595
H -3.899 -4.168 -1.219
C -1.726 -2.042 -2.411
C 0.650 3.618 1.755
C 0.876 2.387 1.290
F 1.711 5.677 1.429
C 2.952 -0.271 0.123
H 1.481 -1.159 1.332
C 1.694 -0.508 0.492
H -0.337 -0.446 -2.717
H 1.892 2.024 1.163
N -3.232 -3.875 -1.913
C -2.044 -2.734 -0.133
C -1.128 -1.779 0.282
C -2.356 -2.876 -1.487
H -0.345 4.019 1.894
C 1.781 4.503 2.119
H 0.837 0.663 -1.063

SMILES: C=C[C@H](S/C=C/C(F)F)c1ccc(N)cc1